Geometry, computed (gas phase, Å, at the energy minimum)

29
C8H18O2Si
H -2.0557 -1.9815 -1.3328
H -3.2047 -0.7649 -0.7769
H 2.6019 3.9192 0.4145
C 2.0685 3.3165 -0.3062
H -1.5555 -0.0245 3.0873
H -3.2061 -2.3662 -0.0399
H -2.8976 -1.1107 2.7291
H 1.0238 -0.9905 -2.4266
H 0.1393 0.9669 0.9818
O 0.3231 -0.8644 -1.7791
H 1.6017 -0.5920 -0.1811
H 2.9897 1.2266 -2.7860
H 3.0457 1.5209 0.1832
H 1.3280 3.8135 -0.9198
H 0.8589 1.7247 -1.9829
C 1.5914 1.1389 -1.4176
H 0.3257 -2.8158 0.4692
H 0.5264 -2.0865 2.0669
C 2.2987 2.0108 -0.4323
C -2.5638 -1.5872 -0.4543
H -0.9216 1.1054 -0.4092
Si -1.3251 -1.0032 0.8110
C -0.2744 0.4104 0.1365
O 2.5302 0.5308 -2.3127
H -2.8663 0.5073 2.0356
C -0.2092 -2.4100 1.3284
H -0.7911 -3.2182 1.7745
C 0.8616 -0.0285 -0.7651
C -2.2435 -0.3478 2.3044
SMILES: C=C[C@@H](O)[C@H](O)C[Si](C)(C)C

26
C10H12F2O2
H -1.5698 -0.0952 3.7499
C -0.6686 0.3530 0.4076
C 0.9726 -1.2553 -0.6069
H 1.1782 2.1178 -0.5774
C 2.9704 -0.5152 -1.6694
H -1.6323 1.9480 0.8799
C -1.7546 0.1320 2.7021
O -0.9866 1.7036 0.2089
C -0.4847 0.0361 1.8938
C -2.1021 -0.3119 -1.3752
O -1.7161 -0.4929 -0.0200
H -2.5292 -0.5172 2.3049
H -0.1108 -0.9845 1.9876
F 4.1135 -0.8000 -2.3148
F -2.2578 1.4423 2.6559
C 2.6475 0.8064 -1.4318
H 0.2746 0.7082 2.2932
H 0.3110 -2.0530 -0.2975
H -2.9303 -0.9929 -1.5461
C 2.1540 -1.5589 -1.2694
H 3.3131 1.5888 -1.7644
H -2.4231 0.7124 -1.5547
H 2.4432 -2.5777 -1.4797
C 1.4581 1.0933 -0.7677
H -1.2845 -0.5556 -2.0557
C 0.6141 0.0684 -0.3530
SMILES: CO[C@@](O)(CCF)c1ccc(F)cc1

17
C5H9NO2
C 0.2709 0.9423 0.4863
H -1.4725 0.4889 -0.6532
H 2.0691 -0.3656 0.5461
C 1.2107 -0.1293 -0.0614
H -2.7372 -0.1066 1.3764
H 0.5992 1.3365 1.4381
C 1.1226 1.2381 -0.6949
H -1.4043 -1.0183 1.2455
H 1.9753 1.8882 -0.5798
O -0.1551 -1.2185 -1.7022
H 0.6324 1.2604 -1.6574
O 1.1304 -2.4472 -0.3415
H 0.7179 -3.1340 -0.8801
C -1.2194 0.8118 0.3593
C 0.6471 -1.2720 -0.8023
H -1.6599 1.7978 0.5128
N -1.7271 -0.0726 1.4084
SMILES: NC[C@@H]1C[C@@H]1C(=O)O